## Conformers, calculated (isolated molecules, atoms numbered as in the SMILES, hydrogens last, ±0.1 kcal/mol)

### C=CC[C@@H](C=C)N/C=C/NC(C)=O

conformer: shape, energy above the lowest (kcal/mol)
1: C1-C2-C3-C4 114°; C2-C3-C4-C5 177°; C3-C4-C5-C6 -117°; C3-C4-N7-C8 170°; C4-N7-C8-C9 -136°, 0.00
2: C1-C2-C3-C4 109°; C2-C3-C4-C5 76°; C3-C4-C5-C6 -114°; C3-C4-N7-C8 80°; C4-N7-C8-C9 -9°, 0.86
3: C1-C2-C3-C4 109°; C2-C3-C4-C5 174°; C3-C4-C5-C6 -1°; C3-C4-N7-C8 -63°; C4-N7-C8-C9 132°, 0.96
4: C1-C2-C3-C4 -123°; C2-C3-C4-C5 167°; C3-C4-C5-C6 116°; C3-C4-N7-C8 165°; C4-N7-C8-C9 -8°, 1.57
5: C1-C2-C3-C4 116°; C2-C3-C4-C5 -64°; C3-C4-C5-C6 140°; C3-C4-N7-C8 66°; C4-N7-C8-C9 15°, 1.94

### C=CC[C@@H](C=C)N/C=C/S

1: C1-C2-C3-C4 115°; C2-C3-C4-C5 178°; C3-C4-C5-C6 -116°; C3-C4-N7-C8 175°; C4-N7-C8-C9 -151°, 0.00
2: C1-C2-C3-C4 115°; C2-C3-C4-C5 74°; C3-C4-C5-C6 8°; C3-C4-N7-C8 70°; C4-N7-C8-C9 11°, 1.10
3: C1-C2-C3-C4 118°; C2-C3-C4-C5 -63°; C3-C4-C5-C6 140°; C3-C4-N7-C8 70°; C4-N7-C8-C9 12°, 1.26
4: C1-C2-C3-C4 115°; C2-C3-C4-C5 177°; C3-C4-C5-C6 -116°; C3-C4-N7-C8 171°; C4-N7-C8-C9 -141°, 2.05
5: C1-C2-C3-C4 -108°; C2-C3-C4-C5 -64°; C3-C4-C5-C6 133°; C3-C4-N7-C8 68°; C4-N7-C8-C9 -136°, 2.49

### C=CC[C@@H](C=C)N/C=C\S

1: C1-C2-C3-C4 -111°; C2-C3-C4-C5 -65°; C3-C4-C5-C6 120°; C3-C4-N7-C8 164°; C4-N7-C8-C9 155°, 0.00
2: C1-C2-C3-C4 126°; C2-C3-C4-C5 173°; C3-C4-C5-C6 119°; C3-C4-N7-C8 164°; C4-N7-C8-C9 157°, 0.69
3: C1-C2-C3-C4 113°; C2-C3-C4-C5 -68°; C3-C4-C5-C6 124°; C3-C4-N7-C8 157°; C4-N7-C8-C9 154°, 1.07
4: C1-C2-C3-C4 114°; C2-C3-C4-C5 65°; C3-C4-C5-C6 -110°; C3-C4-N7-C8 69°; C4-N7-C8-C9 -153°, 1.98
5: C1-C2-C3-C4 119°; C2-C3-C4-C5 -61°; C3-C4-C5-C6 -119°; C3-C4-N7-C8 68°; C4-N7-C8-C9 155°, 2.24